Heats of reaction, computed (isolated molecules, 298.15 K, machine-learned potential, ±4 kJ/mol)

reaction: type | heat of reaction (kJ/mol) | ΔG (kJ/mol)
CSc1cccc(C(=O)OCN(C)C)c1 + chlorine, ClCl → CN(C)COC(=O)c1cccc(SCCl)c1 + hydrogen chloride, Cl: chlorination of a saturated carbon | -107.3 | -105.7